# Isomers of C11H7N5O4, calculated (gas phase, 298.15 K, machine-learned potential, ±0.9 kcal/mol)

isomer: enthalpy above the lowest of these (kcal/mol)
- O=C(Oc1ncc2nc(CO)oc2n1)c1cnccn1: 0.0
- N#Cc1cccc(Oc2nnc(/C=N/OC(=O)O)[nH]2)c1: 33.1